Isomers, calculated (gas phase, 298.15 K, machine-learned potential, ±1 kJ/mol)

C8H12N6

| isomer | relative enthalpy (kJ/mol) |
| --- | --- |
| CN(c1ncn[nH]1)[C@H]1CNC[C@@H]1C#N | 0.0 |
| CN(c1ncn[nH]1)[C@H]1CNC[C@H]1C#N | 6.2 |

C11H14FOP

| isomer | relative enthalpy (kJ/mol) |
| --- | --- |
| CP(C)/C=C/[C@H](O)c1ccc(F)cc1 | 0.0 |
| CP(C)/C=C\[C@H](O)c1ccc(F)cc1 | 1.3 |